# Computed enthalpies of isomers (gas phase, 298.15 K, from a machine-learned potential, ±0.013 eV)

## C10H16N4OS3

isomer,ΔH relative to the lowest isomer listed (eV)
CS[C@]1(C(N)=O)CCS[C@@H](CNc2ncsn2)C1,0.000
CS[C@]1(C(N)=O)CCS[C@H](CNc2ncsn2)C1,0.024

## C13H15N5O2S

isomer,ΔH relative to the lowest isomer listed (eV)
CN(c1ccccc1)[C@H]1C[C@H](C(=O)Oc2nnn[nH]2)CS1,0.000
CN(c1ccccc1)[C@H]1C[C@@H](C(=O)Oc2nnn[nH]2)CS1,0.069